A distorted molecule: computed positions (Å) and forces (eV/Å, ±0.009); atoms in the order of the SMILES, hydrogens last

CC(=O)NC/C(O)=C\c1ccc(C(F)(F)F)cc1

Energy above the relaxed shape: 0.45 eV

C1: at (1.85, -3.18, -3.24); force (1.42, -0.24, 0.53)
C2: at (2.26, -2.14, -2.22); force (2.49, -0.15, -0.55)
O3: at (3.42, -1.67, -2.18); force (-1.44, -0.66, -0.28)
N4: at (1.35, -1.77, -1.34); force (0.46, 1.14, 1.41)
C5: at (1.68, -0.88, -0.21); force (-0.60, 0.79, -1.72)
C6: at (1.84, 0.57, -0.64); force (1.72, -1.01, -0.36)
O7: at (2.99, 0.86, -1.35); force (-1.34, 0.50, 0.80)
C8: at (1.08, 1.57, -0.22); force (-0.68, 1.18, 0.05)
C9: at (-0.18, 1.42, 0.54); force (0.36, 2.07, 0.64)
C10: at (-0.44, 2.38, 1.57); force (-1.95, -3.10, -0.45)
C11: at (-1.60, 2.24, 2.35); force (0.01, 0.73, -0.33)
C12: at (-2.58, 1.30, 2.01); force (1.80, -0.13, -1.04)
C13: at (-3.80, 1.24, 2.79); force (-1.95, -0.59, 1.31)
F14: at (-4.64, 2.25, 2.56); force (0.18, 0.09, -0.28)
F15: at (-3.57, 1.28, 4.13); force (0.13, -0.20, -0.51)
F16: at (-4.51, 0.11, 2.54); force (0.40, 0.45, 0.18)
C17: at (-2.34, 0.44, 0.93); force (-0.95, 0.13, 1.11)
C18: at (-1.18, 0.53, 0.22); force (0.45, -0.02, -0.22)
H19: at (2.51, -4.06, -3.14); force (-0.29, 0.50, 0.17)
H20: at (2.07, -2.77, -4.20); force (-0.33, 0.14, -0.54)
H21: at (0.84, -3.51, -3.11); force (-0.73, -0.06, -0.21)
H22: at (0.46, -2.15, -1.39); force (-1.44, -0.58, -0.05)
H23: at (0.88, -0.94, 0.50); force (-0.20, -0.20, 0.40)
H24: at (2.61, -1.19, 0.20); force (0.69, -0.39, 0.46)
H25: at (3.36, 0.02, -1.65); force (0.36, -0.76, -0.29)
H26: at (1.42, 2.58, -0.48); force (-0.32, -0.54, 0.23)
H27: at (0.27, 3.08, 1.82); force (1.61, 1.64, 0.50)
H28: at (-1.79, 2.91, 3.19); force (0.20, -0.25, -0.33)
H29: at (-3.06, -0.32, 0.68); force (-0.18, 0.09, -0.10)
H30: at (-1.06, -0.08, -0.65); force (0.13, -0.57, -0.55)

Bond to hydrogen, length, relaxed length, force on H away from its neighbour:
C1–H19 1.10 1.09 -0.56
C1–H20 1.07 1.08 0.47
C1–H21 1.07 1.09 0.68
N4–H22 0.97 1.01 1.55
C5–H23 1.07 1.09 0.43
C5–H24 1.06 1.09 0.90
O7–H25 0.97 0.97 0.89
C8–H26 1.10 1.08 -0.65
C10–H27 1.03 1.08 2.35
C11–H28 1.09 1.08 -0.44
C17–H29 1.08 1.08 0.08
C18–H30 1.07 1.07 0.79